Reaction enthalpies from bond strengths, computed (gas phase, 298.15 K, bond dissociation enthalpies in kcal/mol, machine-learned potential, ±0.5 kcal/mol)

N#CCC(=O)CCN + C -> CN + CCC(=O)CC#N: ΔH 5.5 kcal/mol
  broken: N-C in N#CCC(=O)CCN 86.9, C-H in C 104.7
  formed: N-C in CN 84.2, C-H in CCC(=O)CC#N 101.9

CC(=O)c1nc2ccc(-c3ccccc3)cc2[nH]1 + BrBr -> CC(=O)c1nc2ccc(Br)cc2[nH]1 + Brc1ccccc1: ΔH 0.3 kcal/mol
  broken: C-C in CC(=O)c1nc2ccc(-c3ccccc3)cc2[nH]1 118.4, Br-Br in BrBr 46.0
  formed: C-Br in CC(=O)c1nc2ccc(Br)cc2[nH]1 82.0, C-Br in Brc1ccccc1 82.1

N#CCC(N)CC1CC1 + S -> NC(CS)CC1CC1 + C#N: ΔH 10.9 kcal/mol
  broken: C-C in N#CCC(N)CC1CC1 122.9, S-H in S 90.9
  formed: C-S in NC(CS)CC1CC1 76.6, C-H in C#N 126.3